Calculated geometry and vibrations (gas phase, Å, at the energy minimum)

C=C(/C=C/CCO)Cc1ccccc1, C13H16O:

30
C13H16O
H -0.704 -3.744 -1.383
H -1.788 0.630 0.698
H 0.062 -1.687 1.527
H -1.741 -1.615 -1.650
C 0.337 -1.927 -1.102
C 1.615 -1.255 -0.676
C 2.160 0.816 0.660
H 2.816 1.121 -0.146
H -0.199 -0.249 3.515
H 0.152 0.775 -1.438
C 0.614 -0.759 1.598
H -1.822 1.745 -2.717
H 1.041 -3.898 -0.789
H 2.568 2.558 1.844
C -0.803 -1.094 -1.485
H -3.164 2.556 -0.812
C 0.467 0.052 2.718
H -2.847 0.454 -2.075
C -1.983 1.084 -1.861
C -2.280 1.947 -0.637
H -1.437 2.622 -0.450
C 2.018 1.629 1.781
C 0.219 -3.263 -1.088
H 1.045 1.886 3.678
C 1.166 1.252 2.812
H 2.365 -2.025 -0.483
C -0.777 0.240 -1.612
H 2.001 -0.640 -1.492
O -2.561 1.172 0.513
C 1.459 -0.384 0.553

Harmonic vibrations (cm^-1): 25, 35, 43, 78, 114, 133, 176, 214, 238, 292, 314, 350, 373, 412, 442, 458, 484, 520, 538, 627, 653, 709, 714, 746, 826, 837, 864, 884, 886, 914, 916, 926, 968, 987, 992, 999, 1007, 1019, 1035, 1051, 1089, 1101, 1132, 1173, 1198, 1201, 1211, 1219, 1229, 1299, 1312, 1330, 1338, 1352, 1362, 1378, 1391, 1427, 1450, 1478, 1482, 1490, 1515, 1532, 1631, 1652, 1660, 1704, 3004, 3029, 3033, 3076, 3090, 3107, 3139, 3145, 3149, 3165, 3175, 3187, 3195, 3208, 3236, 3792
Zero-point energy: 161.3 kcal/mol
Entropy at 298.15 K (vibrations below 60 cm^-1 counted as 60): 488.4 J/(mol K)
Rotational constants (GHz): 0.743, 0.616, 0.420

C=C(/C=C/CCO)c1ccc(C#N)cc1, C13H13NO:

28
C13H13NO
N -2.277 -5.518 1.018
C 3.337 1.849 0.841
H -2.514 0.103 1.424
C -2.088 1.860 -0.834
O 2.565 2.884 1.420
H -1.931 2.894 -1.105
C 2.813 1.446 -0.534
H 0.421 2.522 -1.208
H -0.106 -1.188 -1.866
H 3.498 0.713 -0.966
C -2.353 -2.018 1.166
H -3.106 1.511 -0.737
H -0.568 -3.545 -1.284
H 3.370 0.974 1.499
H -2.974 -2.258 2.016
C -1.799 -3.045 0.403
H 4.348 2.242 0.755
C -1.285 -0.381 -0.263
H 1.353 -0.121 0.008
C -2.063 -4.413 0.743
C -0.987 -2.744 -0.693
C 1.438 0.867 -0.433
C -1.047 1.034 -0.638
C 0.325 1.526 -0.788
H 2.807 2.325 -1.178
C -2.094 -0.696 0.830
C -0.730 -1.421 -1.015
H 1.648 2.596 1.419

Harmonic vibrations (cm^-1): 26, 42, 58, 74, 107, 131, 161, 176, 207, 238, 292, 324, 329, 376, 409, 426, 470, 496, 542, 546, 599, 622, 651, 666, 714, 759, 806, 844, 859, 865, 884, 919, 928, 965, 980, 994, 1003, 1034, 1040, 1091, 1121, 1128, 1146, 1199, 1206, 1221, 1226, 1300, 1312, 1331, 1335, 1358, 1372, 1383, 1428, 1432, 1448, 1481, 1520, 1546, 1600, 1646, 1660, 1695, 2280, 3008, 3038, 3095, 3109, 3141, 3149, 3150, 3194, 3194, 3211, 3212, 3244, 3811
Zero-point energy: 142.4 kcal/mol
Entropy at 298.15 K (vibrations below 60 cm^-1 counted as 60): 505.6 J/(mol K)
Rotational constants (GHz): 1.080, 0.270, 0.244